Conformers (calculated, gas phase, atoms numbered as in the SMILES, hydrogens last, from a machine-learned potential, ±0.1 kcal/mol)

C[Si](C)(C)c1ncccc1SCc1ccon1

| conformer | shape | energy above the lowest (kcal/mol) |
| --- | --- | --- |
| 1 | C1-Si2-C5-N6 122°; C9-C10-S11-C12 64°; C10-S11-C12-C13 65°; S11-C12-C13-C14 -76° | 0.00 |
| 2 | C1-Si2-C5-N6 -121°; C9-C10-S11-C12 -39°; C10-S11-C12-C13 -52°; S11-C12-C13-C14 -54° | 0.09 |
| 3 | C1-Si2-C5-N6 2°; C9-C10-S11-C12 -83°; C10-S11-C12-C13 67°; S11-C12-C13-C14 62° | 0.13 |
| 4 | C1-Si2-C5-N6 2°; C9-C10-S11-C12 -77°; C10-S11-C12-C13 -178°; S11-C12-C13-C14 68° | 1.60 |

CNS(=O)(=O)c1cccc(C=O)c1

| conformer | shape | energy above the lowest (kcal/mol) |
| --- | --- | --- |
| 1 | C1-N2-S3-O4 178°; N2-S3-C6-C7 91°; C9-C10-C11-O12 -178° | 0.00 |
| 2 | C1-N2-S3-O4 176°; N2-S3-C6-C7 -97°; C9-C10-C11-O12 177° | 0.07 |
| 3 | C1-N2-S3-O4 28°; N2-S3-C6-C7 105°; C9-C10-C11-O12 -2° | 0.36 |
| 4 | C1-N2-S3-O4 29°; N2-S3-C6-C7 -72°; C9-C10-C11-O12 1° | 0.37 |

CC(=O)O[C@H](C[S@@](C)=O)[C@H]1CO1

| conformer | shape | energy above the lowest (kcal/mol) |
| --- | --- | --- |
| 1 | C1-C2-O4-C5 -178°; C2-O4-C5-C6 -80°; O4-C5-C6-S7 152°; C5-C6-S7-C8 -72°; O4-C5-C10-C11 -145° | 0.00 |
| 2 | C1-C2-O4-C5 -179°; C2-O4-C5-C6 -75°; O4-C5-C6-S7 -46°; C5-C6-S7-C8 -177°; O4-C5-C10-C11 -148° | 0.03 |
| 3 | C1-C2-O4-C5 178°; C2-O4-C5-C6 -156°; O4-C5-C6-S7 174°; C5-C6-S7-C8 -176°; O4-C5-C10-C11 -6° | 0.97 |
| 4 | C1-C2-O4-C5 -179°; C2-O4-C5-C6 -81°; O4-C5-C6-S7 -177°; C5-C6-S7-C8 -167°; O4-C5-C10-C11 -12° | 1.31 |
| 5 | C1-C2-O4-C5 179°; C2-O4-C5-C6 -157°; O4-C5-C6-S7 85°; C5-C6-S7-C8 -70°; O4-C5-C10-C11 -8° | 1.36 |